Vibrations (computed, isolated molecules, harmonic)

COC(=O)[C@H]1CC[C@H]1C(=O)N1CCNC1, C10H16N2O3

Frequencies (harmonic, cm-1): 32, 56, 75, 90, 103, 126, 148, 165, 182, 192, 252, 294, 310, 330, 356, 368, 467, 526, 537, 648, 670, 725, 751, 787, 806, 810, 872, 894, 913, 934, 950, 970, 985, 991, 1014, 1033, 1058, 1083, 1094, 1116, 1135, 1158, 1185, 1190, 1207, 1220, 1223, 1234, 1249, 1260, 1272, 1278, 1293, 1327, 1331, 1342, 1362, 1369, 1395, 1469, 1474, 1480, 1488, 1496, 1497, 1507, 1507, 1519, 1527, 1700, 1769, 3045, 3056, 3058, 3065, 3067, 3078, 3092, 3107, 3117, 3137, 3146, 3150, 3161, 3168, 3183, 3499
Zero-point energy: 166.3 kcal/mol
Entropy at 298.15 K (vibrations below 60 cm^-1 counted as 60): 504.4 J/(mol K)
Rotational constants (GHz): 0.866, 0.502, 0.388

COC(=O)[C@H]1CC[C@@H]1C(=O)N1CCNC1, C10H16N2O3

Frequencies (harmonic, cm-1): 28, 35, 53, 65, 99, 130, 134, 156, 173, 184, 227, 260, 296, 318, 336, 338, 453, 483, 560, 641, 670, 738, 743, 778, 810, 836, 865, 882, 906, 935, 950, 970, 974, 991, 1036, 1043, 1064, 1077, 1103, 1133, 1138, 1160, 1185, 1195, 1215, 1219, 1222, 1226, 1246, 1258, 1260, 1269, 1281, 1328, 1336, 1348, 1367, 1398, 1406, 1478, 1480, 1489, 1490, 1497, 1507, 1508, 1513, 1526, 1546, 1702, 1775, 3032, 3044, 3058, 3066, 3070, 3080, 3082, 3104, 3107, 3137, 3138, 3141, 3149, 3151, 3182, 3512
Zero-point energy: 166.0 kcal/mol
Entropy at 298.15 K (vibrations below 60 cm^-1 counted as 60): 516.5 J/(mol K)
Rotational constants (GHz): 0.931, 0.382, 0.301

COC(=O)[C@H]1CC[C@H]1C(=O)Oc1ccccc1, C13H14O4

Frequencies (harmonic, cm-1): 8, 22, 35, 54, 87, 119, 126, 157, 170, 179, 229, 271, 294, 335, 376, 399, 418, 423, 506, 554, 586, 623, 662, 702, 733, 741, 762, 794, 819, 846, 852, 866, 902, 932, 954, 963, 984, 1003, 1004, 1019, 1036, 1045, 1074, 1094, 1096, 1120, 1172, 1183, 1186, 1206, 1212, 1222, 1237, 1240, 1253, 1256, 1277, 1283, 1322, 1349, 1363, 1407, 1481, 1484, 1491, 1497, 1502, 1507, 1529, 1644, 1649, 1776, 1806, 3067, 3077, 3080, 3094, 3136, 3142, 3150, 3161, 3183, 3185, 3194, 3202, 3208, 3214
Zero-point energy: 156.7 kcal/mol
Entropy at 298.15 K (vibrations below 60 cm^-1 counted as 60): 529.3 J/(mol K)
Rotational constants (GHz): 0.898, 0.287, 0.241

COC(=O)[C@H]1CC[C@H]1NC(=O)[C@]12CN[C@@]1(Cl)CSC2, C12H17ClN2O3S

Frequencies (harmonic, cm-1): 31, 47, 51, 59, 71, 87, 113, 123, 154, 164, 172, 204, 237, 252, 280, 289, 303, 306, 347, 362, 370, 414, 430, 442, 518, 563, 639, 649, 659, 715, 732, 743, 745, 767, 783, 794, 810, 856, 871, 892, 907, 942, 943, 950, 985, 997, 1011, 1039, 1059, 1071, 1097, 1110, 1123, 1139, 1167, 1184, 1185, 1206, 1211, 1215, 1223, 1238, 1243, 1256, 1265, 1268, 1271, 1276, 1293, 1315, 1341, 1371, 1394, 1411, 1473, 1479, 1481, 1485, 1496, 1502, 1507, 1524, 1571, 1741, 1766, 3065, 3070, 3072, 3079, 3079, 3083, 3117, 3131, 3132, 3134, 3136, 3148, 3148, 3149, 3180, 3525, 3554
Zero-point energy: 182.4 kcal/mol
Entropy at 298.15 K (vibrations below 60 cm^-1 counted as 60): 586.6 J/(mol K)
Rotational constants (GHz): 0.473, 0.272, 0.243

COC(=O)[C@H]1CC[C@H]1NC(=O)[C@@]12CN[C@]1(Cl)CSC2, C12H17ClN2O3S

Frequencies (harmonic, cm-1): 23, 41, 43, 56, 68, 101, 121, 149, 162, 172, 182, 208, 225, 247, 268, 294, 304, 307, 346, 371, 397, 408, 437, 460, 507, 542, 582, 639, 660, 704, 728, 740, 762, 769, 780, 785, 845, 871, 875, 889, 908, 935, 943, 950, 980, 996, 1004, 1030, 1058, 1063, 1082, 1107, 1118, 1146, 1167, 1174, 1186, 1200, 1207, 1213, 1231, 1240, 1243, 1244, 1259, 1269, 1276, 1278, 1287, 1323, 1339, 1380, 1400, 1409, 1469, 1481, 1483, 1485, 1496, 1501, 1507, 1527, 1561, 1733, 1765, 3057, 3066, 3070, 3079, 3080, 3084, 3109, 3124, 3132, 3132, 3137, 3142, 3150, 3152, 3182, 3549, 3584
Zero-point energy: 182.3 kcal/mol
Entropy at 298.15 K (vibrations below 60 cm^-1 counted as 60): 583.7 J/(mol K)
Rotational constants (GHz): 0.587, 0.229, 0.191

COC(=O)[C@H]1CC[C@H]1NS(=O)(=O)[C@H]1C[C@H]2NC[C@H]2CN1, C12H21N3O4S

Frequencies (harmonic, cm-1): 11, 26, 42, 51, 62, 96, 108, 146, 148, 162, 168, 172, 231, 245, 259, 272, 299, 311, 336, 358, 382, 392, 420, 452, 509, 534, 538, 579, 600, 619, 676, 690, 715, 738, 774, 777, 800, 811, 847, 868, 908, 924, 930, 937, 950, 974, 989, 1001, 1009, 1013, 1022, 1053, 1056, 1079, 1099, 1115, 1127, 1150, 1160, 1172, 1182, 1183, 1185, 1198, 1206, 1213, 1234, 1239, 1242, 1261, 1268, 1272, 1278, 1278, 1295, 1316, 1330, 1335, 1360, 1368, 1378, 1381, 1392, 1409, 1410, 1468, 1482, 1487, 1490, 1497, 1497, 1506, 1508, 1515, 1528, 1763, 3019, 3039, 3051, 3060, 3068, 3079, 3080, 3083, 3084, 3098, 3110, 3116, 3124, 3134, 3136, 3151, 3151, 3184, 3518, 3526, 3558
Zero-point energy: 217.6 kcal/mol
Entropy at 298.15 K (vibrations below 60 cm^-1 counted as 60): 598.1 J/(mol K)
Rotational constants (GHz): 0.786, 0.156, 0.144